**Conformers, calculated (isolated molecules, atoms numbered as in the SMILES, hydrogens last, ±0.4 kJ/mol)**

CN[C@@]1(S)CNc2ncccc2[C@@]1(OC(=O)O)[N+](=O)[O-]

| conformer | shape | relative energy (kJ/mol) |
| --- | --- | --- |
| 1 | C1-N2-C3-S4 -67°; N2-C3-S4-H25 152°; C12-C13-O14-C15 -175°; C13-O14-C15-O16 12°; O14-C15-O17-H32 -178°; hydrogen bond N2-H···O16 1.89 Å | 0.00 |
| 2 | C1-N2-C3-S4 -67°; N2-C3-S4-H25 152°; C12-C13-O14-C15 -175°; C13-O14-C15-O16 8°; O14-C15-O17-H32 1°; hydrogen bond N2-H···O16 1.89 Å | 6.44 |
| 3 | C1-N2-C3-S4 -81°; N2-C3-S4-H25 171°; C12-C13-O14-C15 63°; C13-O14-C15-O16 2°; O14-C15-O17-H32 -179° | 7.26 |
| 4 | C1-N2-C3-S4 -72°; N2-C3-S4-H25 -47°; C12-C13-O14-C15 67°; C13-O14-C15-O16 4°; O14-C15-O17-H32 -178° | 7.53 |

CN[C@@]1(S)CNc2ncccc2[C@]1(OC(=O)O)[N+](=O)[O-]

| conformer | shape | relative energy (kJ/mol) |
| --- | --- | --- |
| 1 | C1-N2-C3-S4 -59°; N2-C3-S4-H25 161°; C12-C13-O14-C15 -69°; C13-O14-C15-O16 -6°; O14-C15-O17-H32 178°; hydrogen bond N2-H···O20 2.10 Å | 0.00 |
| 2 | C1-N2-C3-S4 -156°; N2-C3-S4-H25 -163°; C12-C13-O14-C15 -68°; C13-O14-C15-O16 -4°; O14-C15-O17-H32 179°; hydrogen bond N2-H···O19 2.25 Å | 2.11 |
| 3 | C1-N2-C3-S4 -59°; N2-C3-S4-H25 160°; C12-C13-O14-C15 -71°; C13-O14-C15-O16 -2°; O14-C15-O17-H32 3°; hydrogen bond N2-H···O20 2.09 Å | 5.05 |
| 4 | C1-N2-C3-S4 -75°; N2-C3-S4-H25 162°; C12-C13-O14-C15 43°; C13-O14-C15-O16 -1°; O14-C15-O17-H32 -1°; hydrogen bond N2-H···O16 2.11 Å | 9.55 |
| 5 | C1-N2-C3-S4 -70°; N2-C3-S4-H25 -56°; C12-C13-O14-C15 -77°; C13-O14-C15-O16 15°; O14-C15-O17-H32 -179° | 11.96 |